**Reaction energies (calculated, gas phase, 298.15 K, ±0.5 kcal/mol)**

reaction: reaction enthalpy (kcal/mol)
COC(=O)C(=O)Br + hydrogen, [H][H] → COC(=O)C(O)Br: -21.2
methyl acetate, COC(C)=O + OCBr → COC(=O)C(O)Br + methane, C: -3.4
CCC(=O)CC + hydrogen, [H][H] → CCC(O)CC: -12.8
CC=CCC + water, O → CCC(O)CC: -10.0